**Computed enthalpies of isomers of C11H10O (gas phase, 298.15 K, from a machine-learned potential, ±0.01 eV)**

isomer	enthalpy above the lowest of these (eV)
C#CCC(=O)/C(C#CC)=C/C=C	0.000
C#CCC(=O)/C(C#CC)=C\C=C	0.121